# Geometry (computed, isolated molecules, Å, at the energy minimum)

21
C7H9F3O2
F -0.760 -3.527 1.704
C 0.720 -1.494 0.590
F 0.919 -3.949 2.988
C -0.825 1.172 -0.908
H 1.347 1.340 -0.917
C 0.567 -3.445 1.823
H 1.134 0.336 1.466
H -0.678 -0.865 -1.747
C 0.565 0.643 -0.641
F 1.088 -4.204 0.855
H 0.039 0.455 -2.783
C 0.834 -0.174 0.558
H 0.451 -2.113 -0.254
H -1.603 0.882 -0.207
O -0.962 2.440 -1.451
C -0.258 0.127 -1.800
H -1.019 4.396 -0.946
H 0.052 3.409 0.076
O 1.005 -2.175 1.768
C -0.905 3.437 -0.450
H -1.711 3.308 0.277
SMILES: CO[C@H]1C[C@@H]1/C=C/OC(F)(F)F

21
C7H9F3O2
C -0.265 -0.701 1.663
O 1.489 -0.589 0.095
H -0.304 1.473 -0.048
F 3.070 -0.188 -1.311
H -3.235 0.762 0.615
C -1.316 -0.363 0.677
H -0.550 -0.906 2.687
H -2.010 1.447 1.791
C -2.202 0.846 0.915
H 0.177 0.798 -2.376
H -0.551 -0.793 -2.083
O -1.692 0.829 -1.472
H 1.793 -1.020 2.123
F 3.548 -1.370 0.426
C -0.763 0.241 -2.365
C -1.196 0.868 -0.178
C 1.033 -0.780 1.394
F 3.193 0.735 0.633
C 2.808 -0.357 -0.030
H -1.213 0.268 -3.352
H -1.813 -1.197 0.198
SMILES: CO[C@H]1C[C@@H]1/C=C\OC(F)(F)F

18
C7H6F2N2O
N -1.422 1.273 2.220
H 3.324 -0.770 -0.683
C 2.100 0.128 0.836
F -0.760 -0.852 -2.972
H 1.369 -1.188 -2.180
C 1.239 -0.722 -1.215
C -1.210 -0.654 -1.699
N 0.890 0.498 1.248
C -0.159 0.262 0.452
C -1.494 0.711 0.999
H 2.918 0.335 1.513
H -1.970 0.115 -1.716
F -1.780 -1.822 -1.308
O -2.532 0.572 0.374
H -2.270 1.592 2.648
H -0.530 1.354 2.672
C 2.324 -0.487 -0.387
C -0.036 -0.347 -0.801
SMILES: NC(=O)c1ncccc1C(F)F